**Geometry and vibrations of C[C@@H]1CC[C@@](O)(CN)CC[C@H]1CO[C@H]1CCCCNC1, C16H32N2O2 (computed, gas phase, Å, at the energy minimum)**

52
C16H32N2O2
H -0.3236 0.3563 -1.2518
N 0.9909 2.6472 2.3922
H -0.5969 -2.0498 -3.0908
H 4.8715 1.2565 2.5157
H -3.5617 -1.0487 -4.2106
C 3.0097 0.5006 1.7776
H -0.1831 1.0344 3.0048
H -1.8411 1.5186 -2.7809
H 2.1014 3.4132 3.9397
H -0.9772 -4.0371 0.4105
C 0.8707 1.3169 2.9622
C -2.8476 -0.7960 -1.6384
H -1.5297 -1.0492 0.7150
C -1.3073 -1.9192 0.0895
H 1.2287 1.3677 3.9917
O -2.7350 -1.4773 -3.9549
H 1.1087 -0.3843 -1.9099
H 3.6264 1.2014 3.7379
H 2.0867 -1.2081 -0.0522
H -0.5307 -3.0441 1.7993
C 1.1250 -1.3320 0.4583
H -0.1895 -0.5138 -3.8080
H -1.8390 0.9142 -4.4439
H 2.0231 4.4373 2.5235
H 0.9362 2.6121 1.3830
O 0.7569 -0.1406 1.1252
H 3.5514 -0.4380 1.6523
H -3.9217 -0.7894 -1.8329
C 2.1477 3.4025 2.8475
H 0.3723 -2.5990 -1.0528
H -4.2074 1.3276 -2.7972
C 0.0553 -1.6630 -0.5739
H 1.6037 -0.6827 2.9148
C -1.2501 -3.1518 0.9894
C -2.3323 0.8286 -3.4756
H -2.2615 -2.8750 -1.6152
C -0.6722 -0.9712 -2.9417
C 3.8089 1.4369 2.6853
H 2.9412 0.9519 0.7836
H 4.2762 3.5293 2.9184
C 3.5272 2.9134 2.4129
C 1.5844 0.1835 2.2368
C -2.4692 -2.0767 -0.8968
N -3.7564 1.1089 -3.6750
C 0.0630 -0.5799 -1.6599
H -3.3333 -2.4112 -0.3191
H 3.6511 3.0921 1.3405
H -3.8807 1.9108 -4.2761
H 1.2426 -2.1391 1.1902
H -2.2243 -3.3394 1.4409
H -2.6387 0.0626 -0.9921
C -2.1509 -0.6080 -2.9888

Vibrational wavenumbers, cm⁻¹: 14, 18, 35, 54, 67, 100, 122, 132, 148, 178, 194, 208, 221, 263, 275, 278, 294, 296, 315, 329, 344, 358, 368, 382, 386, 431, 440, 464, 478, 505, 526, 533, 558, 616, 619, 658, 717, 729, 772, 792, 827, 835, 851, 867, 880, 894, 911, 922, 926, 951, 955, 972, 984, 992, 1012, 1037, 1055, 1059, 1060, 1063, 1083, 1089, 1098, 1105, 1110, 1112, 1141, 1151, 1171, 1177, 1193, 1203, 1212, 1216, 1228, 1236, 1250, 1272, 1274, 1281, 1298, 1306, 1318, 1327, 1337, 1339, 1346, 1348, 1368, 1370, 1375, 1379, 1385, 1389, 1398, 1401, 1401, 1407, 1411, 1413, 1416, 1429, 1445, 1479, 1485, 1486, 1491, 1492, 1498, 1499, 1502, 1504, 1505, 1506, 1508, 1510, 1535, 1660, 2955, 2983, 2996, 3002, 3012, 3016, 3022, 3022, 3024, 3024, 3026, 3027, 3029, 3033, 3038, 3039, 3057, 3066, 3070, 3071, 3074, 3075, 3078, 3083, 3086, 3088, 3099, 3116, 3518, 3537, 3602, 3741
Zero-point energy: 1261 kJ/mol
Entropy at 298.15 K (vibrations below 60 cm^-1 counted as 60): 617.3 J/(mol K)
Rotational constants (GHz): 0.560, 0.152, 0.136